Reaction enthalpies from bond strengths, computed (isolated molecules, 298.15 K, bond dissociation enthalpies in kJ/mol, ±2 kJ/mol):

NCOCC(F)(F)F + hydrogen bromide (Br) → NCOCBr + fluoroform (FC(F)F): ΔH 24 kJ/mol
  broken: C-C in NCOCC(F)(F)F 394, Br-H in hydrogen bromide (Br) 365
  formed: C-Br in NCOCBr 289, C-H in fluoroform (FC(F)F) 446

O=C(C=CC(O)Cl)CF + methane (C) → CC=CC(O)Cl + O=CCF: ΔH 38 kJ/mol
  broken: C-C in O=C(C=CC(O)Cl)CF 406, C-H in methane (C) 438
  formed: C-C in CC=CC(O)Cl 429, C-H in O=CCF 377